## Isomers (calculated, isolated molecules, 298.15 K)

### C10H11BrO2 (±0.6 kcal/mol)

isomer,enthalpy above the lowest of these (kcal/mol)
COC(=O)c1cccc(CCBr)c1,0.0
COC(=O)CCc1cccc(Br)c1,2.4
COC(=O)[C@@H](C)c1ccccc1Br,3.1
O=C(CCc1ccccc1)OCBr,3.4
CC(=O)[C@@H](Br)COc1ccccc1,19.0

### C12H13N (±0.6 kcal/mol)

isomer,enthalpy above the lowest of these (kcal/mol)
C1=C(c2ccncc2)[C@@H]2CC[C@H]1C2,0.0
Cc1ccc([C@@H]2CC[C@H]2C#N)cc1,0.8
N#CC[C@@H]1CC[C@H]1c1ccccc1,1.8
N#C[C@@H]1CC[C@H]1Cc1ccccc1,2.3
C=CC1=C[C@@H](c2ccc(N)cc2)C1,22.9
C=C[C@@H]1C=C(c2ccc(N)cc2)C1,23.1
C=C/C=C(/c1ccncc1)C1CC1,28.5
C=CCC1=C[C@@H](c2ccncc2)C1,33.3
C#C[C@@H]1CC[C@H]1c1ccc(N)cc1,35.8
C1=C(C2CC2)C[C@@H]1c1ccncc1,37.7
C=CCC1=C[C@@H]1c1ccc(N)cc1,49.0
Nc1ccc(C2=C[C@@H]2C2CC2)cc1,52.4

### C6H8O5 (±0.5 kcal/mol)

isomer,enthalpy above the lowest of these (kcal/mol)
O=C(O)[C@@H]1CO[C@@H](C(=O)O)C1,0.0
CC(=O)O[C@@H]1C[C@H](O)OC1=O,1.3
O=C(O)/C=C/OCCC(=O)O,8.3
C=CCOC(=O)OCC(=O)O,16.5
COC(=O)C(=O)CC(=O)CO,27.9

### C9H15N5O2S2 (±0.3 kcal/mol)

isomer,enthalpy above the lowest of these (kcal/mol)
NN[C@@H]1CCC[C@H](S(=O)(=O)Nc2ccncn2)S1,0.0
NN[C@@H]1CCC[C@@H](S(=O)(=O)Nc2ccncn2)S1,1.2